Vibrations, calculated (isolated molecules, harmonic)

CN(C)CC(=O)/N=C\c1ccc(Cl)cc1, C11H13ClN2O

Frequencies (harmonic, cm-1): 22, 42, 45, 83, 114, 142, 160, 199, 216, 230, 245, 306, 316, 352, 368, 404, 413, 417, 486, 516, 561, 604, 637, 660, 713, 743, 824, 844, 852, 860, 864, 961, 983, 991, 997, 1033, 1079, 1085, 1121, 1122, 1131, 1138, 1192, 1198, 1206, 1226, 1311, 1334, 1338, 1366, 1377, 1413, 1441, 1442, 1454, 1474, 1486, 1497, 1521, 1531, 1535, 1614, 1641, 1709, 1760, 2990, 3007, 3021, 3070, 3074, 3080, 3099, 3109, 3113, 3181, 3208, 3216, 3222
Zero-point energy: 588.2 kJ/mol
Entropy at 298.15 K (vibrations below 60 cm^-1 counted as 60): 510.5 J/(mol K)
Rotational constants (GHz): 0.977, 0.271, 0.230

Cc1ccc([C@H](Cl)CCBr)cc1, C10H12BrCl

Frequencies (harmonic, cm-1): 30, 32, 41, 77, 96, 158, 175, 205, 269, 325, 362, 406, 413, 432, 522, 542, 596, 646, 701, 731, 786, 821, 847, 854, 866, 958, 970, 987, 1009, 1013, 1040, 1065, 1101, 1132, 1157, 1203, 1207, 1231, 1242, 1265, 1291, 1327, 1340, 1374, 1384, 1419, 1447, 1476, 1483, 1497, 1502, 1555, 1625, 1665, 3040, 3041, 3100, 3107, 3108, 3120, 3128, 3170, 3171, 3174, 3186, 3188
Zero-point energy: 511.0 kJ/mol
Entropy at 298.15 K (vibrations below 60 cm^-1 counted as 60): 479.4 J/(mol K)
Rotational constants (GHz): 0.738, 0.354, 0.266

C/C(=N\OB(O)O)N(N)c1nnon1, C3H7BN6O4

Frequencies (harmonic, cm-1): 24, 48, 54, 73, 95, 102, 159, 164, 271, 277, 299, 339, 369, 391, 426, 477, 495, 508, 558, 598, 622, 642, 679, 718, 741, 764, 896, 912, 932, 981, 1011, 1033, 1049, 1060, 1064, 1089, 1120, 1196, 1348, 1357, 1377, 1418, 1422, 1479, 1487, 1489, 1498, 1612, 1696, 1707, 3065, 3140, 3187, 3456, 3561, 3813, 3893
Zero-point energy: 384.2 kJ/mol
Entropy at 298.15 K (vibrations below 60 cm^-1 counted as 60): 494.5 J/(mol K)
Rotational constants (GHz): 1.085, 0.445, 0.333

C=CO[C@H](O)/C=C\CCO, C7H12O3

Frequencies (harmonic, cm-1): 47, 66, 97, 151, 157, 209, 215, 258, 326, 387, 412, 450, 518, 539, 576, 601, 657, 720, 768, 843, 847, 911, 969, 997, 1003, 1014, 1017, 1040, 1092, 1097, 1135, 1208, 1228, 1235, 1267, 1296, 1350, 1352, 1375, 1391, 1401, 1425, 1456, 1488, 1496, 1517, 1674, 1720, 3012, 3050, 3066, 3099, 3103, 3156, 3169, 3189, 3212, 3265, 3767, 3799
Zero-point energy: 489.8 kJ/mol
Entropy at 298.15 K (vibrations below 60 cm^-1 counted as 60): 429.3 J/(mol K)
Rotational constants (GHz): 2.255, 0.772, 0.681

CO[C@](O)(/C=N\[C@H]1CCCNC1)c1ccccc1C, C15H22N2O2

Frequencies (harmonic, cm-1): 38, 42, 57, 72, 86, 109, 147, 155, 162, 186, 199, 240, 250, 251, 311, 320, 338, 350, 357, 387, 406, 440, 450, 461, 489, 506, 547, 556, 568, 572, 638, 691, 728, 751, 781, 788, 819, 840, 887, 890, 892, 907, 958, 971, 979, 991, 1004, 1009, 1012, 1021, 1066, 1068, 1072, 1082, 1112, 1127, 1137, 1154, 1176, 1178, 1179, 1187, 1188, 1196, 1231, 1234, 1236, 1297, 1301, 1311, 1320, 1324, 1342, 1378, 1380, 1382, 1392, 1402, 1418, 1429, 1472, 1482, 1483, 1487, 1494, 1495, 1502, 1504, 1510, 1514, 1519, 1528, 1625, 1653, 1709, 2933, 2954, 3026, 3032, 3039, 3039, 3074, 3080, 3083, 3087, 3094, 3106, 3108, 3110, 3137, 3150, 3172, 3188, 3203, 3222, 3541, 3815
Zero-point energy: 933.5 kJ/mol
Entropy at 298.15 K (vibrations below 60 cm^-1 counted as 60): 571.4 J/(mol K)
Rotational constants (GHz): 0.554, 0.307, 0.253

CS(=O)(=O)C[C@H](O)CC(=O)O, C5H10O5S

Frequencies (harmonic, cm-1): 41, 47, 66, 120, 168, 183, 208, 265, 282, 303, 360, 388, 452, 477, 492, 534, 556, 580, 648, 663, 717, 797, 872, 901, 911, 972, 982, 1055, 1089, 1101, 1147, 1185, 1203, 1234, 1277, 1292, 1327, 1356, 1367, 1398, 1424, 1435, 1459, 1463, 1466, 1473, 1804, 3021, 3065, 3066, 3069, 3112, 3140, 3172, 3180, 3736, 3767
Zero-point energy: 429.9 kJ/mol
Entropy at 298.15 K (vibrations below 60 cm^-1 counted as 60): 453.9 J/(mol K)
Rotational constants (GHz): 1.799, 0.540, 0.468